## Bond lengths and angles, calculated (gas phase, atoms numbered as in the SMILES, hydrogens last)

### CCc1ccc([C@@H](O)c2cnncn2)cc1

bond: length (Å)
C1-C2: 1.528
C2-C3: 1.503
C3:C4: 1.392
C4:C5: 1.392
C5:C6: 1.389
C6-C7: 1.510
C7-O8: 1.403
C7-C9: 1.516
C9:C10: 1.403
C10:N11: 1.321
N11:N12: 1.341
N12:C13: 1.322
C13:N14: 1.343
C6:C15: 1.394
C15:C16: 1.387
C16:C3: 1.397
N14:C9: 1.318
C1-H17: 1.089
C1-H18: 1.090
C1-H19: 1.089
C2-H20: 1.091
C2-H21: 1.091
C4-H22: 1.083
C5-H23: 1.083
C7-H24: 1.098
O8-H25: 0.967
C10-H26: 1.081
C13-H27: 1.080
C15-H28: 1.082
C16-H29: 1.083

angle: value (degrees)
C1-C2-C3: 111.9
C2-C3-C4: 121.0
C2-C3-C16: 120.6
C4-C3-C16: 118.3
C3-C4-C5: 120.8
C4-C5-C6: 120.4
C5-C6-C7: 120.7
C5-C6-C15: 119.2
C7-C6-C15: 120.1
C6-C7-O8: 111.2
C6-C7-C9: 110.3
O8-C7-C9: 110.4
C7-C9-C10: 122.8
C7-C9-N14: 117.6

### CC(C)C[C@@H](O)CCl

bond: length (Å)
C1-C2: 1.523
C2-C3: 1.523
C2-C4: 1.528
C4-C5: 1.518
C5-O6: 1.415
C5-C7: 1.515
C7-Cl8: 1.791
C1-H9: 1.093
C1-H10: 1.090
C1-H11: 1.089
C2-H12: 1.091
C3-H13: 1.090
C3-H14: 1.090
C3-H15: 1.092
C4-H16: 1.095
C4-H17: 1.094
C5-H18: 1.095
O6-H19: 0.962
C7-H20: 1.086
C7-H21: 1.086

angle: value (degrees)
C1-C2-C3: 110.4
C1-C2-C4: 112.0
C3-C2-C4: 109.5
C2-C4-C5: 114.4
C4-C5-O6: 107.7
C4-C5-C7: 110.0
O6-C5-C7: 111.0
C5-C7-Cl8: 110.4